Calculated conformers (gas phase, atoms numbered as in the SMILES, hydrogens last, machine-learned potential, ±0.1 kcal/mol)

C[S@](=O)C[C@@H](N=O)C(C)(C)C:

conformer,shape,energy above the lowest (kcal/mol)
1,C1-S2-C4-C5 178°; S2-C4-C5-N6 79°; C4-C5-N6-O7 3°; C4-C5-C8-C9 179°,0.00
2,C1-S2-C4-C5 178°; S2-C4-C5-N6 80°; C4-C5-N6-O7 -119°; C4-C5-C8-C9 70°,0.31
3,C1-S2-C4-C5 -70°; S2-C4-C5-N6 106°; C4-C5-N6-O7 -119°; C4-C5-C8-C9 -174°,0.96

C[S@](=O)C[C@@H](N=O)C(N)=O:

conformer,shape,energy above the lowest (kcal/mol)
1,C1-S2-C4-C5 79°; S2-C4-C5-N6 122°; C4-C5-N6-O7 -15°; C4-C5-C8-N9 -158°; C5-C8-N9-H17 9°,0.00
2,C1-S2-C4-C5 156°; S2-C4-C5-N6 78°; C4-C5-N6-O7 -6°; C4-C5-C8-N9 -158°; C5-C8-N9-H17 8°,1.38
3,C1-S2-C4-C5 168°; S2-C4-C5-N6 134°; C4-C5-N6-O7 -1°; C4-C5-C8-N9 78°; C5-C8-N9-H17 -15°; hydrogen bond N9-H···O3 1.96 Å,1.49
4,C1-S2-C4-C5 71°; S2-C4-C5-N6 137°; C4-C5-N6-O7 -169°; C4-C5-C8-N9 173°; C5-C8-N9-H17 172°; hydrogen bond N9-H···O7 2.20 Å,1.55
5,C1-S2-C4-C5 171°; S2-C4-C5-N6 72°; C4-C5-N6-O7 -164°; C4-C5-C8-N9 172°; C5-C8-N9-H17 172°; hydrogen bond N9-H···O7 2.30 Å,2.53

C[S@](=O)C[C@H](N=O)Oc1ccccc1:

conformer,shape,energy above the lowest (kcal/mol)
1,C1-S2-C4-C5 162°; S2-C4-C5-N6 -170°; C4-C5-N6-O7 -125°; C4-C5-O8-C9 -149°; C5-O8-C9-C10 59°,0.00
2,C1-S2-C4-C5 169°; S2-C4-C5-N6 -166°; C4-C5-N6-O7 -119°; C4-C5-O8-C9 -162°; C5-O8-C9-C10 -9°,0.37
3,C1-S2-C4-C5 -86°; S2-C4-C5-N6 -163°; C4-C5-N6-O7 -118°; C4-C5-O8-C9 -163°; C5-O8-C9-C10 -7°,1.58

C[S@](=O)C[C@@H](N=O)Oc1ccccc1:

conformer,shape,energy above the lowest (kcal/mol)
1,C1-S2-C4-C5 70°; S2-C4-C5-N6 148°; C4-C5-N6-O7 123°; C4-C5-O8-C9 159°; C5-O8-C9-C10 8°,0.00
2,C1-S2-C4-C5 71°; S2-C4-C5-N6 155°; C4-C5-N6-O7 -58°; C4-C5-O8-C9 163°; C5-O8-C9-C10 6°,1.07
3,C1-S2-C4-C5 170°; S2-C4-C5-N6 69°; C4-C5-N6-O7 122°; C4-C5-O8-C9 161°; C5-O8-C9-C10 8°,2.23
4,C1-S2-C4-C5 72°; S2-C4-C5-N6 144°; C4-C5-N6-O7 137°; C4-C5-O8-C9 -52°; C5-O8-C9-C10 158°,2.67